**Enthalpies of isomers, calculated (gas phase, 298.15 K, from a machine-learned potential, ±0.2 kcal/mol)**

**C15H28N2S**

{"isomer": "C1CC[C@@H](CN[C@@H]2CC[C@H]3SCCC[C@H]3C2)NC1", "delta_h_relative_to_the_lowest_isomer_listed_kcal_per_mol": 0.0}
{"isomer": "C1CC[C@@H](CN[C@@H]2CC[C@H]3SCCC[C@@H]3C2)NC1", "delta_h_relative_to_the_lowest_isomer_listed_kcal_per_mol": 1.1}
{"isomer": "C1CC[C@@H](CN[C@@H]2CC[C@@H]3SCCC[C@@H]3C2)NC1", "delta_h_relative_to_the_lowest_isomer_listed_kcal_per_mol": 2.0}
{"isomer": "C1CC[C@@H](CN[C@@H]2CC[C@@H]3SCCC[C@H]3C2)NC1", "delta_h_relative_to_the_lowest_isomer_listed_kcal_per_mol": 3.9}

**C10H18**

{"isomer": "C1CC[C@H]2CCCC[C@@H]2C1", "delta_h_relative_to_the_lowest_isomer_listed_kcal_per_mol": 0.0}
{"isomer": "C1CC[C@H]2CCCC[C@H]2C1", "delta_h_relative_to_the_lowest_isomer_listed_kcal_per_mol": 2.9}

**C8H13NO2**

{"isomer": "C=CC[C@@H]1C(=O)N[C@H]1CCO", "delta_h_relative_to_the_lowest_isomer_listed_kcal_per_mol": 0.0}
{"isomer": "C=CC[C@@H]1C(=O)N[C@@H]1CCO", "delta_h_relative_to_the_lowest_isomer_listed_kcal_per_mol": 0.9}